Computed tautomeric equilibria (isolated molecules, 298.15 K, machine-learned potential, ±0.7 kcal/mol):

| tautomer A | tautomer B | ΔH (A to B) (kcal/mol) | ΔG (A to B) (kcal/mol) |
| --- | --- | --- | --- |
| CC(CC(=O)OB(O)O)OCc1cccc(C(=O)OC[N+](=O)[O-])c1 | CC(C=C(O)OB(O)O)OCc1cccc(C(=O)OC[N+](=O)[O-])c1 | 23.3 | 23.4 |
| CC(CC(=O)OB(O)O)OCc1cccc(C(=O)OC[N+](=O)[O-])c1 | CC(CC(=O)OB(O)O)OCc1cccc(C(=O)OC=[N+]([O-])O)c1 | 18.4 | 16.9 |
| CC(CC(=O)OB(O)O)OCc1cccc(C(=O)OC[N+](=O)[O-])c1 | CC(C=C(O)OB(O)O)OCc1cccc(C(=O)OC=[N+]([O-])O)c1 | 42.0 | 41.2 |
| CC(CC(=O)c1ccccc1)Oc1cc(F)c(C(=O)F)cc1C#N | CC(C=C(O)c1ccccc1)Oc1cc(F)c(C(=O)F)cc1C#N | 9.0 | 9.1 |
| CC(CC(F)F)C(=O)c1cccc(C(=O)Oc2cccnc2)n1 | CC(CC(F)F)=C(O)c1cccc(C(=O)Oc2cccnc2)n1 | 10.0 | 10.1 |
| CC(CC(F)c1cc(C(F)F)ncn1)c1ccc(C=NO)cc1 | CC(CC(F)c1cc(C(F)F)ncn1)=c1ccc(=CNO)cc1 | 32.9 | 32.2 |
| CC(CC(F)c1cc(C(F)F)ncn1)c1ccc(C=NO)cc1 | CC(CC(F)c1cc(C(F)F)ncn1)c1ccc(CN=O)cc1 | 18.6 | 18.1 |
| CC(CC(N)=O)(C(=O)O)c1cc2scc(F)c2cc1Cl | CC(CC(=N)O)(C(=O)O)c1cc2scc(F)c2cc1Cl | 13.3 | 13.3 |
| CC(CC(N)=O)(C(=O)O)c1cc2scc(F)c2cc1Cl | CC(C=C(N)O)(C(=O)O)c1cc2scc(F)c2cc1Cl | 22.8 | 23.0 |
| CC(CC(N)=O)c1nc(Br)nn1C | CC(CC(=N)O)c1nc(Br)nn1C | 13.7 | 13.7 |
| CC(CC(N)=O)c1nc(Br)nn1C | CC(CC(=N)O)=C1N=C(Br)NN1C | 47.7 | 48.1 |
| CC(CC(N)=O)c1nc(Br)nn1C | CC(C=C(N)O)=C1N=C(Br)NN1C | 50.0 | 51.0 |
| CC(CC(N)=O)c1nc(Br)nn1C | CC(C=C(N)O)=C1NC(Br)=NN1C | 48.9 | 49.4 |
| CC(CC=O)(C(N)Cl)C1CCCN1 | CC(C=CO)(C(N)Cl)C1CCCN1 | 9.0 | 8.2 |
| CC(CC=O)CSc1cccc(P(C)C)c1 | CC(C=CO)CSc1cccc(P(C)C)c1 | 9.1 | 9.1 |
| CC(CCO)Oc1[nH]nc(F)c1C(F)(F)F | CC(CCO)Oc1n[nH]c(F)c1C(F)(F)F | 3.2 | 2.2 |
| CC(CCO)c1[nH]ncc1C(=O)O | CC(CCO)C1=NN=CC1C(=O)O | 29.1 | 29.3 |
| CC(CCO)c1[nH]ncc1C(=O)O | CC(CCO)c1n[nH]cc1C(=O)O | 1.0 | 0.9 |
| CC(CCO)c1[nH]ncc1C(=O)O | CC(CCO)C1=NN=CC1=C(O)O | 32.8 | 33.2 |